Calculated effects of one substituent (isolated molecules, 298.15 K, ±0.5 kcal/mol)

Bond dissociation enthalpy

| substituent | molecule | product | bond dissociation enthalpy (kcal/mol) |
| --- | --- | --- | --- |
| hydroxy | CCNS(=O)(=O)c1cccc(O)c1 | CC[N]S(=O)(=O)c1cccc(O)c1 + [H] | 100.9 |
| bromo | CCNS(=O)(=O)c1cccc(Br)c1 | CC[N]S(=O)(=O)c1cccc(Br)c1 + [H] | 101.1 |
| aminomethyl | CCNS(=O)(=O)c1cccc(CN)c1 | CC[N]S(=O)(=O)c1cccc(CN)c1 + [H] | 102.6 |
| tert-butyl | CCNS(=O)(=O)c1cccc(C(C)(C)C)c1 | CC[N]S(=O)(=O)c1cccc(C(C)(C)C)c1 + [H] | 102.7 |
| hydroxymethyl | CCNS(=O)(=O)c1cccc(CO)c1 | CC[N]S(=O)(=O)c1cccc(CO)c1 + [H] | 102.8 |

| substituent | molecule | product | bond dissociation enthalpy (kcal/mol) |
| --- | --- | --- | --- |
| acetyl | CC(=O)CC(C)(C)C(C)(C)C | CC(=O)[CH]C(C)(C)C(C)(C)C + [H] | 91.7 |
| amino | CC(C)(C)C(C)(C)CN | CC(C)(C)C(C)(C)[CH]N + [H] | 91.9 |
| dimethylamino | CN(C)CC(C)(C)C(C)(C)C | CN(C)[CH]C(C)(C)C(C)(C)C + [H] | 93.8 |
| benzyl | CC(C)(C)C(C)(C)CCc1ccccc1 | CC(C)(C)C(C)(C)[CH]Cc1ccccc1 + [H] | 98.0 |
| aminomethyl | CC(C)(C)C(C)(C)CCN | CC(C)(C)C(C)(C)[CH]CN + [H] | 98.1 |

Proton affinity

| substituent | molecule | product | proton affinity (kcal/mol) |
| --- | --- | --- | --- |
| H | C#CCCC=O | C#CCCC=[OH+] | 192.5 |
| 4-fluorophenyl | C#CCC(C=O)c1ccc(F)cc1 | C#CCC(C=[OH+])c1ccc(F)cc1 | 192.7 |
| methoxy | C#CCC(C=O)OC | C#CCC(C=[OH+])OC | 195.6 |
| 4-methoxyphenyl | C#CCC(C=O)c1ccc(OC)cc1 | C#CCC(C=[OH+])c1ccc(OC)cc1 | 199.6 |
| methoxymethyl | C#CCC(C=O)COC | C#CCC(C=[OH+])COC | 202.9 |